**Enthalpies of isomers (computed, gas phase, 298.15 K, ±0.3 kcal/mol)**

C5H8O

isomer: ΔH relative to the lowest isomer listed (kcal/mol)
OCCC1C=C1: 53.8
CCC1=C[C@@H]1O: 44.6
CO[C@@H]1C=CC1: 38.6
COC1=CCC1: 31.6
OC[C@@H]1C=CC1: 29.6
OCC1=CCC1: 28.8
O[C@@H]1C=CCC1: 3.6
OC1=CCCC1: 0.0

C13H14O

C=C(/C=C\Oc1ccccc1)C1CC1: 1.4
C=C(/C=C/Oc1ccccc1)C1CC1: 0.0

C13H20ClF2N3O3Si

C[Si](C)(C)OC[C@@H](O)[C@H](CC(=O)Nc1cc(Cl)ncn1)C(F)F: 1.3
C[Si](C)(C)OC[C@@H](O)[C@@H](CC(=O)Nc1cc(Cl)ncn1)C(F)F: 0.0

C17H18O

c1ccc(C[C@@H]2CO[C@@H](c3ccccc3)C2)cc1: 0.9
c1ccc(C[C@@H]2CO[C@H](c3ccccc3)C2)cc1: 0.0

C10H13N

C=CC/C=C(\CC#N)C1CC1: 0.4
C=CC/C=C(/CC#N)C1CC1: 0.0

C16H26FN3OS2

F[C@@]1(/N=N/[C@H]2C[C@@H]3OCCC[C@H]3N2)C[C@H]2SCCCC[C@H]2CS1: 8.4
F[C@@]1(/N=N/[C@@H]2C[C@@H]3OCCC[C@H]3N2)C[C@H]2SCCCC[C@@H]2CS1: 6.2
F[C@@]1(/N=N/[C@@H]2C[C@@H]3OCCC[C@@H]3N2)C[C@H]2SCCCC[C@@H]2CS1: 2.3
F[C@@]1(/N=N/[C@H]2C[C@@H]3OCCC[C@@H]3N2)C[C@H]2SCCCC[C@H]2CS1: 0.0